**Bond lengths and angles (computed, isolated molecules, atoms numbered as in the SMILES, hydrogens last)**

N#Cc1nccc(S(=O)(=O)N(B(O)O)c2ccsc2)n1

bond	length (Å)
N1#C2	1.156
C2-C3	1.448
C3:N4	1.334
N4:C5	1.332
C5:C6	1.391
C6:C7	1.383
C7-S8	1.788
S8=O9	1.430
S8=O10	1.422
S8-N11	1.627
N11-B12	1.477
B12-O13	1.346
B12-O14	1.357
N11-C15	1.435
C15:C16	1.424
C16:C17	1.363
C17:S18	1.713
S18:C19	1.705
C7:N20	1.328
N20:C3	1.331
C19:C15	1.366

angle	value (degrees)
N1-C2-C3	179.3
C2-C3-N4	116.3
C2-C3-N20	116.2
N4-C3-N20	127.5
C3-N4-C5	115.7
N4-C5-C6	122.5
C5-C6-C7	115.6
C6-C7-S8	120.5
C6-C7-N20	123.8
S8-C7-N20	115.7
C7-S8-O9	107.8
C7-S8-O10	105.7
C7-S8-N11	102.6
O9-S8-O10	120.0

N#Cc1nccc(S(=O)(=O)N[C@@H]2CN[C@@H]3CCCCC[C@@H]32)n1

bond	length (Å)
N1#C2	1.156
C2-C3	1.448
C3:N4	1.332
N4:C5	1.334
C5:C6	1.389
C6:C7	1.386
C7-S8	1.790
S8=O9	1.426
S8=O10	1.424
S8-N11	1.593
N11-C12	1.465
C12-C13	1.519
C13-N14	1.460
N14-C15	1.475
C15-C16	1.520
C16-C17	1.528
C17-C18	1.524
C18-C19	1.525
C19-C20	1.530
C20-C21	1.521
C7:N22	1.330
N22:C3	1.331
C21-C12	1.541
C21-C15	1.558

angle	value (degrees)
N1-C2-C3	178.9
C2-C3-N4	116.5
C2-C3-N22	115.8
N4-C3-N22	127.7
C3-N4-C5	115.5
N4-C5-C6	122.5
C5-C6-C7	116.0
C6-C7-S8	120.9
C6-C7-N22	123.1
S8-C7-N22	115.9
C7-S8-O9	105.0
C7-S8-O10	105.5
C7-S8-N11	106.3
O9-S8-O10	122.5

N#Cc1nccc(S(=O)(=O)N[C@@H]2CN[C@H]3CCCCC[C@@H]32)n1

bond	length (Å)
N1#C2	1.156
C2-C3	1.448
C3:N4	1.332
N4:C5	1.334
C5:C6	1.390
C6:C7	1.385
C7-S8	1.789
S8=O9	1.422
S8=O10	1.425
S8-N11	1.603
N11-C12	1.460
C12-C13	1.534
C13-N14	1.456
N14-C15	1.468
C15-C16	1.515
C16-C17	1.528
C17-C18	1.532
C18-C19	1.534
C19-C20	1.539
C20-C21	1.522
C7:N22	1.330
N22:C3	1.331
C21-C12	1.553
C21-C15	1.546

angle	value (degrees)
N1-C2-C3	177.8
C2-C3-N4	116.8
C2-C3-N22	115.5
N4-C3-N22	127.7
C3-N4-C5	115.4
N4-C5-C6	122.6
C5-C6-C7	115.9
C6-C7-S8	121.3
C6-C7-N22	123.1
S8-C7-N22	115.6
C7-S8-O9	105.6
C7-S8-O10	105.4
C7-S8-N11	105.9
O9-S8-O10	122.7